Calculated geometry (isolated molecules, Å, at the energy minimum):

40
C14H17N5O3S
C 1.8247 1.8444 -0.5249
C 1.0608 2.9743 0.1592
N -0.5473 -3.7546 0.5259
C 1.3048 -5.0515 -0.2269
H 2.7511 2.1673 -0.9954
C 0.2449 -4.8208 0.6390
C -1.3142 0.5612 -1.0693
C -0.8283 2.4736 -2.5680
H -3.1370 1.0830 2.6653
H -2.8027 2.4477 3.7385
S 2.2391 0.5497 0.6701
O 0.9923 1.3928 -1.5939
N -1.2185 3.0528 -3.4896
C -1.1101 1.7668 0.9364
N 0.7591 -3.0140 -1.3327
C 1.5198 -4.1042 -1.2155
H -1.5813 1.2020 3.5020
H 0.0163 -5.5066 1.4440
O -2.3503 -1.7985 -0.4942
H -0.3940 1.1153 1.4493
H -2.5620 0.2721 0.5120
H 3.3104 -1.4765 0.1080
H 1.2784 3.0471 1.2232
C -0.2372 -2.9103 -0.4559
C -2.3607 1.7778 3.0049
H -1.0047 3.5209 -0.2674
H 1.3177 3.9217 -0.3113
H -2.4619 3.1381 1.4890
C -0.3546 1.7551 -1.3738
N -2.0234 1.0050 0.0739
N -1.7570 2.5638 1.9364
H 2.3228 -4.2089 -1.9334
H 2.2861 -0.9131 -1.2286
C -0.3986 2.6321 -0.1028
O -0.4719 -0.6049 -0.8578
C 3.0062 -0.6091 -0.4737
H 3.8854 -0.1618 -0.9336
H -1.9822 0.3178 -1.8913
C -1.1533 -1.7224 -0.6027
H 1.9314 -5.9252 -0.1343

Structure: CN[C@H]1N[C@H](OC(=O)c2ncccn2)[C@]2(C#N)O[C@H](SC)C[C@H]12

30
C13H15NO
H 2.1404 1.6096 3.8088
H 0.8847 0.3009 -1.3829
H -1.2791 0.9599 -0.6806
C 0.9524 -1.4577 -0.1672
C 2.1966 1.7001 2.7332
C -3.4720 -0.6818 -1.7898
H -2.4022 -2.4224 -2.6631
H -3.9666 -2.8556 -1.8360
H 3.6119 3.3162 2.7824
C -0.3571 -2.1245 -0.5502
H -3.2130 -1.6387 0.1982
H 0.8078 0.1105 2.3941
H 1.7736 -1.8370 -0.7692
C 3.0882 2.7670 0.7741
H -2.9142 0.0139 -2.3982
H 3.7286 3.5075 0.3161
H 1.1582 -1.7093 0.8751
N -1.3110 -1.1410 -0.6157
C 0.6878 0.0412 -0.3413
O -0.5404 -3.3074 -0.7435
C 1.4986 0.9530 0.5374
C -3.1658 -2.1435 -1.9557
C -2.7015 -1.4227 -0.7325
C 1.4426 0.8546 1.9299
H 2.3838 2.0058 -1.1044
H -1.0711 0.2723 0.9349
C 2.3291 1.9189 -0.0266
C -0.8298 0.1377 -0.1249
H -4.4839 -0.3874 -1.5597
C 3.0234 2.6600 2.1572

Structure: O=C1C[C@H](c2ccccc2)CN1C1CC1

32
C11H15N5O
N 0.4334 3.8806 1.9867
O -0.9816 4.0012 1.9253
H -1.6911 -3.1221 0.6816
C -1.0847 -3.6004 -0.0778
H 1.5229 -1.3053 -1.9081
C 0.9106 3.3664 0.9213
N -1.4244 1.0865 1.5517
H -1.6354 -3.6191 -1.0274
N 1.8211 1.2413 -2.1421
H -1.1677 4.4737 2.7400
C 1.0850 -3.5694 -1.1281
N 0.1848 -2.9001 -0.2178
N -1.4824 -1.1442 1.6496
C 0.9421 0.6284 -1.2268
C -0.6018 0.6474 0.5412
H 1.9856 3.2373 0.9545
H 1.1001 -4.6274 -0.8758
H -2.5796 0.0400 3.0154
C -0.6510 -0.7473 0.6088
H 2.1121 0.6109 -2.8722
C -1.9095 -0.0286 2.1754
H -0.8466 3.2804 -0.2818
H 1.4569 2.0853 -2.5541
H -0.8841 -4.6270 0.2241
C 0.1403 -1.5120 -0.2837
H -1.5553 2.0490 1.8278
C 0.1730 1.3898 -0.3588
C 0.1717 2.8955 -0.2966
H 2.0941 -3.1772 -1.0186
C 0.9117 -0.7831 -1.1867
H 0.6686 3.3212 -1.1672
H 0.7808 -3.4718 -2.1799

Structure: CN(C)c1cc(N)c(C/C=N\O)c2[nH]cnc12

39
C10H15N6O4PS3
N -1.5447 3.0008 -1.9985
N 1.6463 1.9905 -3.0278
S -2.1346 2.1555 -0.6984
S 2.3359 -1.5655 0.9971
H 2.7794 0.2409 -2.7236
O -3.4890 2.5744 -0.5792
S 1.0066 -3.6466 -0.5713
H -0.8581 -3.3683 0.8896
H -3.8451 2.2777 2.2732
C 1.1755 -3.9352 2.7941
C -0.1327 -2.6891 0.4438
C -1.2329 2.7693 0.6983
H 0.5438 -4.6213 2.2294
P -1.4580 1.8999 2.3287
C 1.8796 -1.2311 -1.6502
O 0.7171 -0.9164 -1.8738
N 0.5078 3.8397 -2.8822
C -3.2185 1.3876 2.2975
C -0.0623 -0.6714 1.8410
C -0.2417 2.8522 -2.4386
H 0.2206 0.7321 -2.2545
H 1.2041 -4.2412 3.8348
H -1.5298 3.8114 0.8177
N 0.4304 1.7033 -2.5217
H -0.6405 -1.9620 -0.1824
H 2.1809 -3.9464 2.3741
N 1.6766 3.2591 -3.2490
H -1.8945 3.9457 -2.0761
O -1.7748 0.7960 -0.9197
O 0.6413 -2.6189 2.8043
C 0.6096 -1.9440 1.5780
H -3.4073 0.8519 3.2262
H -0.1701 2.7262 0.4541
H 3.1872 -2.7810 -0.8722
H -3.4633 0.7496 1.4526
C -0.6672 0.3707 1.9700
C 2.2202 -2.3289 -0.6506
N 2.9356 -0.6231 -2.2169
H 3.8667 -0.8440 -1.9180

Structure: CO[C@]1(C#C[P@](C)CS(=O)(=O)Nc2nnn[nH]2)CS[C@@H](C(N)=O)S1

8
C2H2FN3
F -0.2669 -0.2251 -2.5450
C 0.3605 0.1463 -1.4223
N -0.4899 -0.1611 3.0287
H 1.3028 0.6444 -1.5837
N 0.4952 0.2933 0.9282
N -0.0751 0.0248 1.9902
H -1.1393 -0.6144 -0.1566
C -0.1873 -0.1082 -0.2394

Structure: [N-]=[N+]=N/C=C/F